Computed bond dissociation enthalpies (isolated molecules, 298.15 K, some bonds left out, machine-learned potential, ±0.5 kcal/mol)

CCCC=CC(=O)OO:

bond,radicals formed,bond dissociation enthalpy (kcal/mol)
C-C,[CH3] (methyl radical) + [CH2]CC=CC(=O)OO,90.4
C-C,[CH2]C (ethyl radical) + [CH2]C=CC(=O)OO,73.0
C-C,[CH2]CC + [CH]=CC(=O)OO,104.4
C-O,CCCC=C[C]=O + [O]O,82.1
O-O,CCCC=CC([O])=O + [OH] (hydroxyl radical),46.1
C-H,[CH2]CCC=CC(=O)OO + [H] (hydrogen atom),101.6
C-H,C[CH]CC=CC(=O)OO + [H] (hydrogen atom),99.1
C-H,CC[CH]C=CC(=O)OO + [H] (hydrogen atom),83.5
C-H,CCC[C]=CC(=O)OO + [H] (hydrogen atom),108.9
C-H,CCCC=[C]C(=O)OO + [H] (hydrogen atom),113.8
O-H,CCCC=CC(=O)O[O] + [H] (hydrogen atom),97.3

CCCC=CC(C)(C)C:

bond,radicals formed,bond dissociation enthalpy (kcal/mol)
C-C,[CH3] (methyl radical) + [CH2]CC=CC(C)(C)C,89.7
C-C,[CH2]C (ethyl radical) + [CH2]C=CC(C)(C)C,74.5
C-C,[CH2]CC + [CH]=CC(C)(C)C,100.2
C-C,[CH]=CCCC + C[C](C)C (tert-butyl radical),97.9
C-C,CCCC=C[C](C)C + [CH3] (methyl radical),73.4
C-H,[CH2]CCC=CC(C)(C)C + [H] (hydrogen atom),101.2
C-H,C[CH]CC=CC(C)(C)C + [H] (hydrogen atom),98.9
C-H,CC[CH]C=CC(C)(C)C + [H] (hydrogen atom),85.7
C-H,CCC[C]=CC(C)(C)C + [H] (hydrogen atom),107.5
C-H,CCCC=[C]C(C)(C)C + [H] (hydrogen atom),108.2
C-H,[CH2]C(C)(C)C=CCCC + [H] (hydrogen atom),102.3

CCCC=CC(C)C:

bond,radicals formed,bond dissociation enthalpy (kcal/mol)
C-C,[CH3] (methyl radical) + [CH2]CC=CC(C)C,89.7
C-C,[CH2]C (ethyl radical) + [CH2]C=CC(C)C,74.3
C-C,[CH2]CC + [CH]=CC(C)C,100.6
C-C,[CH]=CCCC + C[CH]C (isopropyl radical),99.3
C-C,C[CH]C=CCCC + [CH3] (methyl radical),74.5
C-H,[CH2]CCC=CC(C)C + [H] (hydrogen atom),101.2
C-H,C[CH]CC=CC(C)C + [H] (hydrogen atom),98.9
C-H,CC[CH]C=CC(C)C + [H] (hydrogen atom),85.6
C-H,CCC[C]=CC(C)C + [H] (hydrogen atom),108.2
C-H,CCCC=[C]C(C)C + [H] (hydrogen atom),108.6
C-H,CCCC=C[C](C)C + [H] (hydrogen atom),83.3
C-H,[CH2]C(C)C=CCCC + [H] (hydrogen atom),101.8

CCCC=CC=O:

bond,radicals formed,bond dissociation enthalpy (kcal/mol)
C-C,[CH3] (methyl radical) + [CH2]CC=CC=O,90.1
C-C,[CH2]C (ethyl radical) + [CH2]C=CC=O,72.3
C-C,[CH2]CC + [CH]=CC=O,102.9
C-C,[CH]=CCCC + [CH]=O (formyl radical),98.3
C-H,[CH2]CCC=CC=O + [H] (hydrogen atom),101.6
C-H,C[CH]CC=CC=O + [H] (hydrogen atom),99.4
C-H,CC[CH]C=CC=O + [H] (hydrogen atom),82.9
C-H,CCC[C]=CC=O + [H] (hydrogen atom),108.3
C-H,CCCC=[C]C=O + [H] (hydrogen atom),112.6
C-H,CCCC=C[C]=O + [H] (hydrogen atom),90.3